# Calculated geometry (isolated molecules, Å, at the energy minimum)

28
C6H7ClN8O5S
H 1.555 -0.433 0.077
H 2.100 -0.863 -3.657
C -0.850 0.343 3.248
N 1.751 -0.290 -0.919
Cl -1.193 -1.196 -1.379
C -1.730 1.286 -2.319
C -1.200 0.408 4.682
N 0.160 -0.070 1.385
S 0.863 0.929 -1.528
N 2.206 -1.562 -2.942
N -1.604 0.900 2.263
O -0.334 -0.208 5.483
H -1.518 2.352 -2.248
H -2.464 1.412 2.372
N 2.501 -3.468 -2.089
C 2.021 -1.455 -1.623
H -2.786 1.111 -2.134
N 2.203 -2.624 -1.060
N 2.496 -2.852 -3.216
H 0.375 -0.588 4.943
O -2.185 0.973 5.066
C -0.926 0.612 1.132
C -0.940 0.551 -1.262
O 1.106 2.089 -0.748
O -1.404 1.056 -0.031
N 0.202 -0.244 2.751
H -1.458 0.924 -3.304
O 1.052 0.908 -2.943

Structure: C[C@](Cl)(Oc1nnc(C(=O)O)[nH]1)S(=O)(=O)Nc1nnn[nH]1

36
C10H20N2O4
H -0.337 -2.480 -3.336
H 2.858 -1.771 4.234
H 1.886 -0.167 -1.196
H 3.877 -2.054 2.795
C 3.181 -1.374 3.279
H 0.731 -1.767 -4.566
H -1.604 2.766 1.338
C 0.363 0.842 0.853
H 3.658 -0.406 3.404
C -0.600 0.936 -1.422
H -1.472 1.126 -2.047
H -0.817 -1.209 -1.444
C 0.530 -1.835 -3.501
H -3.675 1.322 -0.046
N -1.945 0.188 0.483
C 2.191 -0.760 1.258
C -0.908 1.163 0.061
H -3.905 -0.411 0.230
H 1.391 -2.259 -2.986
H -3.110 0.132 -1.245
O -2.221 0.448 1.877
C -1.318 2.613 0.299
H -0.481 3.272 0.067
H -2.151 2.900 -0.341
N 1.123 -0.770 -0.898
H -2.008 -0.391 2.294
O 1.989 -1.244 2.493
H 0.174 -1.306 0.870
H 1.131 1.570 0.579
H 0.166 1.656 -1.721
C -3.231 0.333 -0.184
O 3.275 -0.470 0.822
C 0.890 -0.563 0.523
H 0.170 0.942 1.920
O 0.259 -0.517 -3.054
C -0.058 -0.456 -1.691

Structure: COC(=O)[C@H]1C[C@](C)(N(C)O)C[C@@H](OC)N1

36
C10H20N2O4
H 2.150 4.454 0.128
H -1.807 -2.009 -0.503
O 0.540 -2.162 -1.301
C -0.217 0.861 0.536
H 2.203 -1.644 -2.434
O 2.416 2.396 0.214
H -0.007 -1.046 2.585
C -0.277 -1.061 -1.635
O 1.192 2.785 -1.629
C -0.155 -1.432 1.577
H 3.465 3.819 -0.874
C 0.930 0.695 -0.468
H 3.638 3.841 0.903
H -2.202 1.419 2.642
H -0.718 -1.230 -2.625
C 1.495 -2.461 -2.301
C -1.400 -1.003 -0.603
C -3.111 -1.178 1.798
H 0.176 1.226 1.485
C -0.986 -0.443 0.763
C 1.521 2.060 -0.724
H -3.401 -1.699 0.889
H 0.065 0.851 -2.303
H -2.637 -1.879 2.488
N -2.248 -0.057 1.450
O -1.880 0.519 2.724
H -2.185 -0.356 -1.001
H 1.003 -2.658 -3.258
H -0.645 -2.403 1.637
H -4.005 -0.777 2.267
H -0.917 1.605 0.144
H 1.706 0.062 -0.038
N 0.519 0.140 -1.744
C 2.949 3.719 0.077
H 0.811 -1.598 1.109
H 2.017 -3.357 -1.976

Structure: COC(=O)[C@H]1C[C@@](C)(N(C)O)C[C@H](OC)N1

27
C10H14ClNO
C -0.381 -2.491 1.146
C -0.885 -1.570 3.297
H -1.621 -3.462 2.619
H 1.102 0.518 1.535
Cl -1.687 -1.684 4.827
H -0.493 -3.285 0.419
H -0.477 -0.357 -2.408
H -0.033 0.345 3.740
C 0.391 -1.377 0.835
H 0.211 2.983 -3.448
C 1.106 -1.264 -0.490
C 0.479 1.998 -3.068
O 1.020 0.028 -1.048
H 0.710 -2.013 -1.186
H -1.029 0.105 -0.774
H -0.986 2.311 -0.078
C -1.020 -2.599 2.377
H 0.716 2.642 -0.457
H 1.533 2.012 -2.769
C 0.513 -0.356 1.777
H 0.357 1.275 -3.873
C -0.291 0.305 -1.556
N -0.412 1.655 -1.972
H 2.170 -1.462 -0.359
C -0.123 -0.444 3.008
H -0.573 3.591 -1.223
C -0.298 2.597 -0.872

Structure: CN(C)COCc1ccc(Cl)cc1

20
C8H9FOS
C -0.505 1.143 -1.285
O 0.054 -2.308 1.262
C -0.361 0.297 1.071
H -2.290 -0.344 3.066
C -1.562 -1.149 2.992
C 0.024 1.253 -2.565
C 1.246 0.665 -2.871
H 0.404 0.377 1.845
C 0.201 0.453 -0.302
H -0.662 -0.929 3.563
C 1.945 -0.033 -1.891
S -1.103 -1.382 1.273
F -1.358 1.215 1.323
H -1.996 -2.087 3.326
H -0.520 1.798 -3.324
C 1.427 -0.137 -0.606
H 1.960 -0.689 0.156
H -1.453 1.600 -1.043
H 2.894 -0.493 -2.125
H 1.654 0.751 -3.868

Structure: C[S@](=O)[C@H](F)c1ccccc1

20
C8H9FOS
H -0.814 0.881 3.061
C -1.039 -1.075 -0.264
H 2.098 1.781 -0.619
H 1.453 -2.011 -0.912
C 1.333 1.626 -1.378
C -0.880 0.339 2.128
C 0.281 0.028 1.431
H -3.021 0.203 2.170
C 1.428 -0.980 -0.558
C -2.197 -0.749 0.432
C -2.120 -0.043 1.628
S 1.569 0.013 -2.122
F 2.580 -0.726 0.153
H 1.449 2.350 -2.181
H 0.333 1.680 -0.954
H -1.096 -1.613 -1.200
O 0.350 -0.294 -2.905
C 0.203 -0.682 0.234
H -3.158 -1.050 0.040
H 1.246 0.323 1.817

Structure: C[S@](=O)[C@@H](F)c1ccccc1